**Computed proton affinities (isolated molecules, 298.15 K, ±0.4 kcal/mol)**

**CS(=O)C(N)(O)CN**

ion formed: atom; proton affinity (kcal/mol)
CS(=O)C(N)(O)C[NH3+]: N; 225.4
CS(=[OH+])C(N)(O)CN: O; 220.8
CS(=O)C([NH3+])(O)CN: N; 217.6

**Nc1c[nH]c(N)n1**

Nc1c[nH]c(N)[nH+]1: N; 232.4
Nc1c[nH]c([NH3+])n1: N; 203.6

**2-hydroxymethylthiophene, OCc1cccs1**

[OH2+]Cc1cccs1: O; 190.3